## Reaction enthalpies from bond strengths (computed, isolated molecules, 298.15 K, bond dissociation enthalpies in kJ/mol, ±2 kJ/mol)

CSC1CCN(c2ccccc2)C1 + F → FC1CCN(c2ccccc2)C1 + CS
Broken: C-S in CSC1CCN(c2ccccc2)C1 297.0, F-H in F 570.3
Formed: C-F in FC1CCN(c2ccccc2)C1 474.3, S-H in CS 360.3
ΔH = 867.3 - 834.6 = 32.7 kJ/mol

OCCc1cccc(CF)c1 + CCl → CCc1cccc(CF)c1 + OCCl
Broken: C-C in OCCc1cccc(CF)c1 316.1, C-Cl in CCl 349.7
Formed: C-C in CCc1cccc(CF)c1 324.1, C-Cl in OCCl 348.1
ΔH = 665.8 - 672.2 = -6.4 kJ/mol